Bonds broken and formed, computed (isolated molecules, 298.15 K, bond dissociation enthalpies in kJ/mol, from a machine-learned potential, ±2 kJ/mol)

C#CC1CCN([N+](=O)[O-])CC1 + methane (C) → CC1CCN([N+](=O)[O-])CC1 + acetylene (C#C); broken C-C in C#CC1CCN([N+](=O)[O-])CC1 516.5, C-H in methane (C) 438.0; formed C-C in CC1CCN([N+](=O)[O-])CC1 374.2, C-H in acetylene (C#C) 557.2; ΔH 954.5 - 931.4 = 23.1 kJ/mol

C#CC1CCN(c2ccccc2)CC1 + chlorine (ClCl) → chloroacetylene (C#CCl) + ClC1CCN(c2ccccc2)CC1; broken C-C in C#CC1CCN(c2ccccc2)CC1 521.3, Cl-Cl in chlorine (ClCl) 242.0; formed C-Cl in chloroacetylene (C#CCl) 458.6, C-Cl in ClC1CCN(c2ccccc2)CC1 359.8; ΔH 763.3 - 818.4 = -55.1 kJ/mol